# Calculated isomers of C15H18N4O3S (gas phase, 298.15 K, machine-learned potential, ±1.4 kJ/mol)

| isomer | enthalpy above the lowest of these (kJ/mol) |
| --- | --- |
| C[C@](CS)(COC(=O)[C@H]1CCCc2cccnc21)c1nnon1 | 8 |
| C[C@](CS)(COC(=O)[C@@H]1CCCc2cccnc21)c1nnon1 | 0 |